**Conformers (calculated, gas phase, atoms numbered as in the SMILES, hydrogens last, machine-learned potential, ±0.004 eV)**

C=C(C)[C@H]1C[C@H]1c1ccc([N+](=O)[O-])cc1:

conformer	shape	ΔE (eV)
1	C1-C2-C4-C5 30°; C5-C6-C7-C8 -168°; C9-C10-N11-O12 -180°	0.000
2	C1-C2-C4-C5 168°; C5-C6-C7-C8 139°; C9-C10-N11-O12 1°	0.054
3	C1-C2-C4-C5 -122°; C5-C6-C7-C8 -158°; C9-C10-N11-O12 0°	0.097

C=C(C)[C@H]1C[C@@H]1c1ccc([N+](=O)[O-])cc1:

conformer	shape	ΔE (eV)
1	C1-C2-C4-C5 -97°; C5-C6-C7-C8 -34°; C9-C10-N11-O12 -1°	0.000
2	C1-C2-C4-C5 154°; C5-C6-C7-C8 -145°; C9-C10-N11-O12 180°	0.031
3	C1-C2-C4-C5 22°; C5-C6-C7-C8 -143°; C9-C10-N11-O12 -178°	0.037
4	C1-C2-C4-C5 21°; C5-C6-C7-C8 47°; C9-C10-N11-O12 0°	0.039
5	C1-C2-C4-C5 -95°; C5-C6-C7-C8 -126°; C9-C10-N11-O12 0°	0.045

NCc1cnc2ccccc2c1:

conformer	shape	ΔE (eV)
1	H13-N1-C2-C3 69°; N1-C2-C3-C4 -159°	0.000
2	H13-N1-C2-C3 176°; N1-C2-C3-C4 -57°	0.005
3	H13-N1-C2-C3 -54°; N1-C2-C3-C4 -75°	0.010

CCO[C@]1(N(C)C)[C@H]2C[C@@H](C(=O)O)[C@H]2[C@]1(NN)B(O)O:

conformer	shape	ΔE (eV)
1	C1-C2-O3-C4 -169°; C2-O3-C4-N5 110°; O3-C4-N5-C6 -72°; C9-C10-C11-O12 2°; C10-C11-O13-H36 -176°	0.000
2	C1-C2-O3-C4 -169°; C2-O3-C4-N5 -54°; O3-C4-N5-C6 -61°; C9-C10-C11-O12 17°; C10-C11-O13-H36 -178°; hydrogen bond N17-H···O20 2.22 Å; hydrogen bond O19-H···O3 2.05 Å	0.194
3	C1-C2-O3-C4 -166°; C2-O3-C4-N5 -40°; O3-C4-N5-C6 -64°; C9-C10-C11-O12 161°; C10-C11-O13-H36 -176°; hydrogen bond N17-H···O12 2.06 Å	0.340
4	C1-C2-O3-C4 -155°; C2-O3-C4-N5 93°; O3-C4-N5-C6 -76°; C9-C10-C11-O12 156°; C10-C11-O13-H36 16°	0.424
5	C1-C2-O3-C4 -164°; C2-O3-C4-N5 105°; O3-C4-N5-C6 -73°; C9-C10-C11-O12 156°; C10-C11-O13-H36 15°	0.511